Conformers (calculated, isolated molecules, atoms numbered as in the SMILES, hydrogens last, ±0.1 kcal/mol)

COC/C=C\c1cccc(C)c1:

conformer,shape,energy above the lowest (kcal/mol)
1,C1-O2-C3-C4 179°; O2-C3-C4-C5 96°; C4-C5-C6-C7 144°,0.00
2,C1-O2-C3-C4 -179°; O2-C3-C4-C5 -96°; C4-C5-C6-C7 38°,0.13
3,C1-O2-C3-C4 180°; O2-C3-C4-C5 97°; C4-C5-C6-C7 -39°,0.18
4,C1-O2-C3-C4 72°; O2-C3-C4-C5 -140°; C4-C5-C6-C7 143°,0.35
5,C1-O2-C3-C4 -73°; O2-C3-C4-C5 140°; C4-C5-C6-C7 38°,0.39

COC/C=C/c1cccc(C2CCC2)c1:

conformer,shape,energy above the lowest (kcal/mol)
1,C1-O2-C3-C4 -69°; O2-C3-C4-C5 122°; C4-C5-C6-C7 -8°; C9-C10-C11-C12 126°,0.00
2,C1-O2-C3-C4 70°; O2-C3-C4-C5 -123°; C4-C5-C6-C7 -175°; C9-C10-C11-C12 -129°,0.01
3,C1-O2-C3-C4 -69°; O2-C3-C4-C5 122°; C4-C5-C6-C7 168°; C9-C10-C11-C12 -152°,0.08
4,C1-O2-C3-C4 -68°; O2-C3-C4-C5 122°; C4-C5-C6-C7 162°; C9-C10-C11-C12 35°,0.14
5,C1-O2-C3-C4 178°; O2-C3-C4-C5 -1°; C4-C5-C6-C7 165°; C9-C10-C11-C12 52°,0.33

COC/C=C/c1cccc(C=O)c1:

conformer,shape,energy above the lowest (kcal/mol)
1,C1-O2-C3-C4 -70°; O2-C3-C4-C5 123°; C4-C5-C6-C7 -10°; C9-C10-C11-O12 179°,0.00
2,C1-O2-C3-C4 -180°; O2-C3-C4-C5 0°; C4-C5-C6-C7 0°; C9-C10-C11-O12 -1°,0.07
3,C1-O2-C3-C4 -70°; O2-C3-C4-C5 123°; C4-C5-C6-C7 169°; C9-C10-C11-O12 179°,0.16
4,C1-O2-C3-C4 177°; O2-C3-C4-C5 125°; C4-C5-C6-C7 10°; C9-C10-C11-O12 -180°,0.32
5,C1-O2-C3-C4 176°; O2-C3-C4-C5 127°; C4-C5-C6-C7 168°; C9-C10-C11-O12 0°,0.39

COC/C=C\c1cccc(CC#N)c1:

conformer,shape,energy above the lowest (kcal/mol)
1,C1-O2-C3-C4 -180°; O2-C3-C4-C5 155°; C4-C5-C6-C7 -152°; C9-C10-C11-C12 152°,0.00
2,C1-O2-C3-C4 179°; O2-C3-C4-C5 94°; C4-C5-C6-C7 144°; C9-C10-C11-C12 2°,0.18
3,C1-O2-C3-C4 176°; O2-C3-C4-C5 94°; C4-C5-C6-C7 145°; C9-C10-C11-C12 13°,0.22
4,C1-O2-C3-C4 178°; O2-C3-C4-C5 95°; C4-C5-C6-C7 -37°; C9-C10-C11-C12 100°,0.99
5,C1-O2-C3-C4 -178°; O2-C3-C4-C5 -95°; C4-C5-C6-C7 38°; C9-C10-C11-C12 99°,1.08

COC/C=C\c1cccc(CO)c1:

conformer,shape,energy above the lowest (kcal/mol)
1,C1-O2-C3-C4 -180°; O2-C3-C4-C5 95°; C4-C5-C6-C7 145°; C9-C10-C11-O12 56°; C10-C11-O12-H26 53°,0.00
2,C1-O2-C3-C4 -178°; O2-C3-C4-C5 92°; C4-C5-C6-C7 149°; C9-C10-C11-O12 172°; C10-C11-O12-H26 -62°,0.02
3,C1-O2-C3-C4 -180°; O2-C3-C4-C5 -95°; C4-C5-C6-C7 37°; C9-C10-C11-O12 121°; C10-C11-O12-H26 -52°,0.31
4,C1-O2-C3-C4 71°; O2-C3-C4-C5 -140°; C4-C5-C6-C7 143°; C9-C10-C11-O12 129°; C10-C11-O12-H26 -54°,0.56
5,C1-O2-C3-C4 -179°; O2-C3-C4-C5 -149°; C4-C5-C6-C7 148°; C9-C10-C11-O12 -160°; C10-C11-O12-H26 -175°,1.00

COC/C=C/c1cccc(Cl)c1:

conformer,shape,energy above the lowest (kcal/mol)
1,C1-O2-C3-C4 179°; O2-C3-C4-C5 0°; C4-C5-C6-C7 169°,0.00
2,C1-O2-C3-C4 -70°; O2-C3-C4-C5 123°; C4-C5-C6-C7 169°,0.09
3,C1-O2-C3-C4 -69°; O2-C3-C4-C5 123°; C4-C5-C6-C7 -14°,0.12
4,C1-O2-C3-C4 -71°; O2-C3-C4-C5 122°; C4-C5-C6-C7 1°,0.12
5,C1-O2-C3-C4 176°; O2-C3-C4-C5 127°; C4-C5-C6-C7 166°,0.42